Computed reaction thermochemistry (gas phase, 298.15 K, ±3 kJ/mol)

reaction: type, ΔH (kJ/mol), ΔG (kJ/mol)
C=CC(C)CCC(C)(O)C#N ⇌ C=CC(C)CCC(C)=O + C#N (hydrogen cyanide): reverse of the addition of hydrogen cyanide to the carbonyl group, 42, -6
C=CC(CCl)CCC(C)=O + Cl (hydrogen chloride) ⇌ C=CC(C)CCC(C)=O + ClCl (chlorine): reverse of the chlorination of a saturated carbon, 120, 117
CC(=O)CCC(C)C(C)O ⇌ C=CC(C)CCC(C)=O + O (water): reverse of the addition of water to the C=C bond, 55, 4
C=CC(C)CCC + CC=O (acetaldehyde) ⇌ C=CC(C)CCC(C)=O + C (methane): reverse of the exchange of groups with methane, -44, -35
C=CC(C)CCC(C)=NC + O (water) ⇌ C=CC(C)CCC(C)=O + CN (methylamine): reverse of the imine formation with methylamine, -3, -6
CC(=O)CCC(C)C1CC=CCC1 ⇌ C=CC(C)CCC(C)=O + C=CC=C (1,3-butadiene): reverse of the Diels-Alder reaction with 1,3-butadiene, 155, 90
C=CC(C)CCC(C)(O)OC ⇌ C=CC(C)CCC(C)=O + CO (methanol): reverse of the addition of methanol to the carbonyl group, 29, -28
CCC(C)CCC(C)=O ⇌ C=CC(C)CCC(C)=O + [H][H] (hydrogen): reverse of the hydrogenation of the C=C bond, 119, 84
CC(C)CCC(C)CCO ⇌ C=CC(C)CCC(C)C + O (water): reverse of the addition of water to the C=C bond, 30, -16
CC(C)CCC(C)CCBr ⇌ C=CC(C)CCC(C)C + Br (hydrogen bromide): reverse of the addition of hydrogen bromide to the C=C bond, 69, 23
C=CC(C)CC(Cl)C(C)C + Cl (hydrogen chloride) ⇌ C=CC(C)CCC(C)C + ClCl (chlorine): reverse of the chlorination of a saturated carbon, 129, 127
CC(C)CCC(C)C(C)Cl ⇌ C=CC(C)CCC(C)C + Cl (hydrogen chloride): reverse of the addition of hydrogen chloride to the C=C bond, 73, 26
CC(C)CCC(C)C(Br)CBr ⇌ C=CC(C)CCC(C)C + BrBr (bromine): reverse of the addition of bromine to the C=C bond, 119, 70
CCC(C)CCC(C)C ⇌ C=CC(C)CCC(C)C + [H][H] (hydrogen): reverse of the hydrogenation of the C=C bond, 122, 87
CC(C)CCC(C)C(C)Br ⇌ C=CC(C)CCC(C)C + Br (hydrogen bromide): reverse of the addition of hydrogen bromide to the C=C bond, 81, 34
CC(C)CCC(C)CCCl ⇌ C=CC(C)CCC(C)C + Cl (hydrogen chloride): reverse of the addition of hydrogen chloride to the C=C bond, 59, 14
CC(Cl)C(C)CCC(N)=O ⇌ C=CC(C)CCC(N)=O + Cl (hydrogen chloride): reverse of the addition of hydrogen chloride to the C=C bond, 67, 21
CCC(C)CCC(N)=O ⇌ C=CC(C)CCC(N)=O + [H][H] (hydrogen): reverse of the hydrogenation of the C=C bond, 119, 83
CC(CCCl)CCC(N)=O ⇌ C=CC(C)CCC(N)=O + Cl (hydrogen chloride): reverse of the addition of hydrogen chloride to the C=C bond, 56, 11
CC(O)C(C)CCC(N)=O ⇌ C=CC(C)CCC(N)=O + O (water): reverse of the addition of water to the C=C bond, 52, -1
CC(CCC(N)=O)C(Br)CBr ⇌ C=CC(C)CCC(N)=O + BrBr (bromine): reverse of the addition of bromine to the C=C bond, 119, 70
CC(CCC(N)=O)C1CC=CCC1 ⇌ C=CC(C)CCC(N)=O + C=CC=C (1,3-butadiene): reverse of the Diels-Alder reaction with 1,3-butadiene, 155, 91
CC(CCBr)CCC(N)=O ⇌ C=CC(C)CCC(N)=O + Br (hydrogen bromide): reverse of the addition of hydrogen bromide to the C=C bond, 66, 20
C=CC(CCl)CCC(N)=O + Cl (hydrogen chloride) ⇌ C=CC(C)CCC(N)=O + ClCl (chlorine): reverse of the chlorination of a saturated carbon, 116, 116
CC(CCCl)CCCN ⇌ C=CC(C)CCCN + Cl (hydrogen chloride): reverse of the addition of hydrogen chloride to the C=C bond, 59, 13
C=CC(C)CC(Cl)CN + Cl (hydrogen chloride) ⇌ C=CC(C)CCCN + ClCl (chlorine): reverse of the chlorination of a saturated carbon, 138, 134
CC(CCBr)CCCN ⇌ C=CC(C)CCCN + Br (hydrogen bromide): reverse of the addition of hydrogen bromide to the C=C bond, 66, 20
CCC(C)CCCN ⇌ C=CC(C)CCCN + [H][H] (hydrogen): reverse of the hydrogenation of the C=C bond, 122, 87
C=CC(C)C + CCCN ⇌ C=CC(C)CCCN + C (methane): reverse of the exchange of groups with methane, -11, -1
CC(CCCN)C(Br)CBr ⇌ C=CC(C)CCCN + BrBr (bromine): reverse of the addition of bromine to the C=C bond, 115, 66
C=CC(C)CCC + CN (methylamine) ⇌ C=CC(C)CCCN + C (methane): reverse of the exchange of groups with methane, -18, -8
CC(O)C(C)CCCN ⇌ C=CC(C)CCCN + O (water): reverse of the addition of water to the C=C bond, 45, 1
C=C (ethylene) + CC(C)CCCl ⇌ C=CC(C)CCCl + C (methane): reverse of the exchange of groups with methane, -24, -20
C=CC(C)CC(Cl)Cl + Cl (hydrogen chloride) ⇌ C=CC(C)CCCl + ClCl (chlorine): reverse of the chlorination of a saturated carbon, 116, 113
CC(CCCl)C(Br)CBr ⇌ C=CC(C)CCCl + BrBr (bromine): reverse of the addition of bromine to the C=C bond, 116, 66
CC(Br)C(C)CCCl ⇌ C=CC(C)CCCl + Br (hydrogen bromide): reverse of the addition of hydrogen bromide to the C=C bond, 81, 33
CC(CCO)CCCl ⇌ C=CC(C)CCCl + O (water): reverse of the addition of water to the C=C bond, 29, -19
C=CC(C)C(Cl)CCl + Cl (hydrogen chloride) ⇌ C=CC(C)CCCl + ClCl (chlorine): reverse of the chlorination of a saturated carbon, 126, 123
CC(Cl)C(C)CCCl ⇌ C=CC(C)CCCl + Cl (hydrogen chloride): reverse of the addition of hydrogen chloride to the C=C bond, 70, 24
C=CC(C)CCO + Cl (hydrogen chloride) ⇌ C=CC(C)CCCl + O (water): reverse of the exchange of chlorine for hydroxyl, -28, -31
C=CCC (1-butene) + CCCS ⇌ C=CC(C)CCS + C (methane): reverse of the exchange of groups with methane, -20, -9
CC(CCS)C(Br)CBr ⇌ C=CC(C)CCS + BrBr (bromine): reverse of the addition of bromine to the C=C bond, 121, 72
C=CC(C)C(Cl)CS + Cl (hydrogen chloride) ⇌ C=CC(C)CCS + ClCl (chlorine): reverse of the chlorination of a saturated carbon, 128, 126
CC(CCO)CCS ⇌ C=CC(C)CCS + O (water): reverse of the addition of water to the C=C bond, 28, -17
CC(O)C(C)CCS ⇌ C=CC(C)CCS + O (water): reverse of the addition of water to the C=C bond, 45, -5
CC(Cl)C(C)CCS ⇌ C=CC(C)CCS + Cl (hydrogen chloride): reverse of the addition of hydrogen chloride to the C=C bond, 69, 23
CC(CCS)CCCl ⇌ C=CC(C)CCS + Cl (hydrogen chloride): reverse of the addition of hydrogen chloride to the C=C bond, 56, 12
CC(CCS)C1CC=CCC1 ⇌ C=CC(C)CCS + C=CC=C (1,3-butadiene): reverse of the Diels-Alder reaction with 1,3-butadiene, 155, 92
C=CCCC(C)C=O + CC (ethane) ⇌ C=CCCC(C)C(C)=O + C (methane): reverse of the exchange of groups with methane, -42, -39
C=CCCC(C)C(C)(O)OC ⇌ C=CCCC(C)C(C)=O + CO (methanol): reverse of the addition of methanol to the carbonyl group, 30, -27
CC(=O)C(C)CCC(C)Cl ⇌ C=CCCC(C)C(C)=O + Cl (hydrogen chloride): reverse of the addition of hydrogen chloride to the C=C bond, 75, 30
C=CCCC(C)(Cl)C(C)=O + Cl (hydrogen chloride) ⇌ C=CCCC(C)C(C)=O + ClCl (chlorine): reverse of the chlorination of a saturated carbon, 127, 123
C=CC(Cl)CC(C)C(C)=O + Cl (hydrogen chloride) ⇌ C=CCCC(C)C(C)=O + ClCl (chlorine): reverse of the chlorination of a saturated carbon, 126, 123
CC(=O)C(C)CCCCBr ⇌ C=CCCC(C)C(C)=O + Br (hydrogen bromide): reverse of the addition of hydrogen bromide to the C=C bond, 70, 26
CC(=O)C(C)CCCCO ⇌ C=CCCC(C)C(C)=O + O (water): reverse of the addition of water to the C=C bond, 34, -18
CC(=O)C(C)CCCCCl ⇌ C=CCCC(C)C(C)=O + Cl (hydrogen chloride): reverse of the addition of hydrogen chloride to the C=C bond, 57, 12
CC(C=O)CCCCBr ⇌ C=CCCC(C)C=O + Br (hydrogen bromide): reverse of the addition of hydrogen bromide to the C=C bond, 69, 25
C=CCC (1-butene) + CC(C)C=O ⇌ C=CCCC(C)C=O + C (methane): reverse of the exchange of groups with methane, -12, -2
CC(O)CCC(C)C=O ⇌ C=CCCC(C)C=O + O (water): reverse of the addition of water to the C=C bond, 58, 7
CCCCC(C)C=O ⇌ C=CCCC(C)C=O + [H][H] (hydrogen): reverse of the hydrogenation of the C=C bond, 125, 90
C=CCCC(C)C=NO + O (water) ⇌ C=CCCC(C)C=O + NO (hydroxylamine): reverse of the oxime formation, 54, 50
C=CCCC(C)C(=O)O + O (water) ⇌ C=CCCC(C)C=O + OO (hydrogen peroxide): reverse of the oxidation of the C(=O)-H group with hydrogen peroxide, 371, 365
C=CCCC(C)C=NC + O (water) ⇌ C=CCCC(C)C=O + CN (methylamine): reverse of the imine formation with methylamine, 20, 15
C=CCCC(C)CO ⇌ C=CCCC(C)C=O + [H][H] (hydrogen): reverse of the hydrogenation of the C=O bond, 69, 32